# Bond strengths (calculated, isolated molecules, 298.15 K, machine-learned potential, ±0.4 kcal/mol)

## [N-]=[N+]=NCN

bond,radicals formed,bond dissociation enthalpy (kcal/mol)
C-N,[N]=[N+]=[N-] + [CH2]N,68.1
C-N,[CH2]N=[N+]=[N-] + amino radical ([NH2]),80.5
C-H,[N-]=[N+]=N[CH]N + hydrogen atom ([H]),89.6
N-H,[N-]=[N+]=NC[NH] + hydrogen atom ([H]),102.1

## [N-]=[N+]=NC[SiH3]

bond,radicals formed,bond dissociation enthalpy (kcal/mol)
C-N,[N]=[N+]=[N-] + [CH2][SiH3],66.2
C-Si,[CH2]N=[N+]=[N-] + [SiH3],74.5
C-H,[N-]=[N+]=N[CH][SiH3] + hydrogen atom ([H]),87.2
Si-H,[N-]=[N+]=NC[SiH2] + hydrogen atom ([H]),93.0

## [N-]=[N+]=NCc1ccco1

bond,radicals formed,bond dissociation enthalpy (kcal/mol)
C-N,[N]=[N+]=[N-] + [CH2]c1ccco1,55.6
C-H,[N-]=[N+]=N[CH]c1ccco1 + hydrogen atom ([H]),80.3
C-C,[CH2]N=[N+]=[N-] + [c]1ccco1,102.4
C-H,[N-]=[N+]=NCc1cc[c]o1 + hydrogen atom ([H]),120.0
C-H,[N-]=[N+]=NCc1[c]cco1 + hydrogen atom ([H]),120.2
C-H,[N-]=[N+]=NCc1c[c]co1 + hydrogen atom ([H]),120.2